Distorted molecules: calculated positions (nm), relaxed positions (nm), forces (kJ/mol/nm, ±9) and work on the way back, half of force times distance (kJ/mol); atoms in the order of the SMILES, hydrogens last

Nc1ccc([C@@H]2C[C@@H]2/C=C\c2ccncc2)cc1

34
positions, relaxed positions, forces, work
N 0.3774 0.2174 -0.2973 0.3774 0.2174 -0.2973 -13 1 32 0.0
C 0.2899 0.1190 -0.2504 0.2899 0.1190 -0.2504 16 3 0 0.0
C 0.2773 0.0946 -0.1134 0.2773 0.0946 -0.1134 -4 3 -17 0.0
C 0.1856 0.0017 -0.0668 0.1856 0.0017 -0.0668 27 15 8 0.0
C 0.1039 -0.0700 -0.1543 0.1039 -0.0700 -0.1543 -15 -19 6 0.0
C 0.0068 -0.1696 -0.1008 0.0068 -0.1696 -0.1008 3 -30 9 0.0
C -0.1269 -0.1898 -0.1646 -0.1269 -0.1898 -0.1646 23 -173 25 0.0
C -0.1195 -0.1223 -0.0298 -0.1195 -0.1223 -0.0298 -12 994 -727 0.0
C -0.1473 0.0262 -0.0299 -0.1475 0.0219 -0.0223 -317 -2527 5857 27.7
C -0.1777 0.0931 0.0874 -0.1777 0.0931 0.0874 300 -233 -1926 0.0
C -0.1827 0.0450 0.2260 -0.1827 0.0450 0.2260 80 -125 -225 0.0
C -0.2742 0.1006 0.3156 -0.2742 0.1006 0.3156 -30 50 -40 0.0
C -0.2769 0.0568 0.4472 -0.2769 0.0568 0.4472 -4 -8 2 0.0
N -0.1949 -0.0365 0.4963 -0.1949 -0.0365 0.4963 20 -22 5 0.0
C -0.1060 -0.0881 0.4111 -0.1060 -0.0881 0.4111 -2 7 9 0.0
C -0.0958 -0.0515 0.2775 -0.0958 -0.0515 0.2775 19 -4 12 0.0
C 0.1173 -0.0453 -0.2906 0.1173 -0.0453 -0.2906 -3 7 -17 0.0
C 0.2086 0.0480 -0.3385 0.2086 0.0480 -0.3385 -14 -13 7 0.0
H 0.4079 0.2034 -0.3921 0.4079 0.2034 -0.3921 9 -3 -27 0.0
H 0.4555 0.2353 -0.2364 0.4555 0.2353 -0.2364 1 1 -1 0.0
H 0.3389 0.1497 -0.0435 0.3389 0.1497 -0.0435 1 2 4 0.0
H 0.1766 -0.0148 0.0398 0.1766 -0.0148 0.0398 -8 0 10 0.0
H 0.0515 -0.2580 -0.0567 0.0515 -0.2580 -0.0567 -2 -1 -13 0.0
H -0.1673 -0.2898 -0.1688 -0.1673 -0.2898 -0.1688 13 -6 -31 0.0
H -0.1520 -0.1266 -0.2485 -0.1520 -0.1266 -0.2485 -16 0 -20 0.0
H -0.1502 -0.1814 0.0552 -0.1502 -0.1814 0.0552 -79 218 42 0.0
H -0.1453 0.0753 -0.1167 -0.1453 0.0753 -0.1167 54 1793 -3120 0.0
H -0.2034 0.1974 0.0740 -0.2034 0.1974 0.0740 -57 91 141 0.0
H -0.3432 0.1771 0.2827 -0.3432 0.1771 0.2827 10 -13 1 0.0
H -0.3481 0.0989 0.5170 -0.3481 0.0989 0.5170 -5 3 0 0.0
H -0.0386 -0.1623 0.4520 -0.0386 -0.1623 0.4520 -3 -3 0 0.0
H -0.0188 -0.0954 0.2156 -0.0188 -0.0954 0.2156 -2 -9 -11 0.0
H 0.0556 -0.0997 -0.3610 0.0556 -0.0997 -0.3610 4 -4 6 0.0
H 0.2166 0.0659 -0.4450 0.2166 0.0659 -0.4450 4 0 0 0.0

Sum of the work: 27.7 kJ/mol. Energy above the relaxed shape: 26.3 kJ/mol

O=C(O)NC(=O)NC(F)(F)F

14
positions, relaxed positions, forces, work
O -0.1568 -0.1342 0.0248 -0.1568 -0.1342 0.0248 -11 127 -26 0.0
C -0.1916 -0.0203 0.0038 -0.1916 -0.0203 0.0038 23 -177 43 0.0
O -0.3196 0.0185 -0.0036 -0.3196 0.0185 -0.0036 -48 11 -8 0.0
N -0.1093 0.0870 -0.0156 -0.1093 0.0870 -0.0156 81 42 -11 0.0
C 0.0311 0.0898 -0.0161 0.0311 0.0898 -0.0161 -82 72 -13 0.0
O 0.0892 0.1932 -0.0363 0.0892 0.1932 -0.0363 22 3 3 0.0
N 0.0899 -0.0310 0.0076 0.0899 -0.0310 0.0076 2482 3514 -623 0.0
C 0.2299 -0.0460 0.0084 0.2299 -0.0460 0.0084 36 1 -27 0.0
F 0.2887 0.0272 0.1021 0.2887 0.0272 0.1021 -11 6 9 0.0
F 0.2855 -0.0138 -0.1079 0.2855 -0.0138 -0.1079 -14 2 8 0.0
F 0.2562 -0.1743 0.0329 0.2562 -0.1743 0.0329 -21 4 6 0.0
H -0.3728 -0.0606 0.0105 -0.3728 -0.0606 0.0105 11 15 0 0.0
H -0.1516 0.1767 -0.0327 -0.1516 0.1767 -0.0327 2 8 -1 0.0
H 0.0361 -0.1058 0.0208 0.0314 -0.1123 0.0220 -2470 -3628 642 18.0

Sum of the work: 18.0 kJ/mol. Energy above the relaxed shape: 16.5 kJ/mol

CC(=O)/N=C/c1ccc(C)cc1

23
positions, relaxed positions, forces, work
C -0.1783 0.1226 -0.4139 -0.1775 0.1213 -0.4137 -752 13 118 -0.3
C -0.2174 0.0455 -0.2922 -0.2172 0.0433 -0.2919 -847 -898 290 0.9
O -0.3300 0.0017 -0.2727 -0.3292 0.0029 -0.2711 991 478 -60 0.6
N -0.1077 0.0149 -0.2052 -0.1081 0.0156 -0.2056 160 204 -2224 0.5
C -0.1303 0.0276 -0.0833 -0.1331 0.0246 -0.0806 -701 -233 2204 4.3
C -0.0343 -0.0039 0.0227 -0.0335 -0.0046 0.0222 -105 315 -373 -0.1
C 0.0946 -0.0441 -0.0099 0.0958 -0.0461 -0.0109 430 -237 -554 0.8
C 0.1876 -0.0726 0.0873 0.1876 -0.0731 0.0892 -1817 563 1770 1.5
C 0.1539 -0.0596 0.2240 0.1535 -0.0592 0.2242 -831 342 -475 0.2
C 0.2565 -0.0870 0.3324 0.2550 -0.0851 0.3318 -2065 111 555 1.5
C 0.0211 -0.0165 0.2553 0.0243 -0.0183 0.2564 1777 -630 14 3.4
C -0.0718 0.0108 0.1564 -0.0684 0.0088 0.1565 2304 -755 -509 4.6
H -0.1161 0.0597 -0.4740 -0.1130 0.0591 -0.4757 382 -390 -421 1.1
H -0.1193 0.2066 -0.3848 -0.1196 0.2088 -0.3848 414 649 132 0.7
H -0.2661 0.1541 -0.4706 -0.2658 0.1503 -0.4696 159 -116 181 0.3
H -0.2294 0.0554 -0.0472 -0.2321 0.0553 -0.0459 -136 236 -43 0.1
H 0.1259 -0.0563 -0.1134 0.1221 -0.0566 -0.1152 -398 150 127 0.6
H 0.2816 -0.1058 0.0612 0.2875 -0.1056 0.0629 1863 -593 -532 5.0
H 0.3083 0.0035 0.3562 0.3090 0.0064 0.3563 387 545 193 0.9
H 0.3263 -0.1591 0.2988 0.3281 -0.1591 0.2999 670 -765 -143 0.5
H 0.2034 -0.1214 0.4254 0.2072 -0.1209 0.4229 661 187 -829 2.3
H -0.0001 -0.0091 0.3605 -0.0040 -0.0078 0.3602 -411 143 147 0.9
H -0.1665 0.0396 0.1828 -0.1686 0.0403 0.1825 -2135 683 433 2.4

Sum of the work: 33.0 kJ/mol. Energy above the relaxed shape: 32.6 kJ/mol